## Proton affinities of CC(=O)OCN=CCCN, computed (gas phase, 298.15 K, from a machine-learned potential, ±2 kJ/mol)

ion formed	atom	proton affinity (kJ/mol)
CC(=O)OCN=CCC[NH3+]	N	978
CC(=O)OC[NH+]=CCCN	N	975